Calculated enthalpies of homolysis (isolated molecules, 298.15 K, from a machine-learned potential, ±0.6 kcal/mol):

**O=C(CCF)ON=COc1ccccc1**

| bond | radicals formed | enthalpy of homolysis (kcal/mol) |
| --- | --- | --- |
| N-O | [O]C(=O)CCF + [N]=COc1ccccc1 | 53.4 |
| C-O | [CH]=NOC(=O)CCF + phenoxy radical, [O]c1ccccc1 | 76.0 |
| C-O | O=[C]CCF + [O]N=COc1ccccc1 | 77.8 |
| C-O | [O]C=NOC(=O)CCF + phenyl radical, [c]1ccccc1 | 80.6 |
| C-C | [CH2]C(=O)ON=COc1ccccc1 + [CH2]F | 88.3 |
| C-C | O=[C]ON=COc1ccccc1 + [CH2]CF | 92.0 |
| C-H | O=C([CH]CF)ON=COc1ccccc1 + hydrogen atom, [H] | 95.8 |
| C-H | O=C(C[CH]F)ON=COc1ccccc1 + hydrogen atom, [H] | 100.7 |
| C-H | O=C(CCF)ON=[C]Oc1ccccc1 + hydrogen atom, [H] | 107.5 |
| C-F | [CH2]CC(=O)ON=COc1ccccc1 + fluorine atom, [F] | 112.3 |
| C-H | O=C(CCF)ON=COc1c[c]ccc1 + hydrogen atom, [H] | 113.2 |
| C-H | O=C(CCF)ON=COc1[c]cccc1 + hydrogen atom, [H] | 113.5 |
| C-H | O=C(CCF)ON=COc1cc[c]cc1 + hydrogen atom, [H] | 113.8 |

**CC(C)(C)C1CC(=O)N(C(=O)O)C1**

| bond | radicals formed | enthalpy of homolysis (kcal/mol) |
| --- | --- | --- |
| C-C | tert-butyl radical, C[C](C)C + O=C(O)N1C[CH]CC1=O | 84.5 |
| C-C | methyl radical, [CH3] + C[C](C)C1CC(=O)N(C(=O)O)C1 | 87.0 |
| C-H | CC(C)(C)C1[CH]C(=O)N(C(=O)O)C1 + hydrogen atom, [H] | 93.5 |
| C-H | CC(C)(C)C1[CH]N(C(=O)O)C(=O)C1 + hydrogen atom, [H] | 94.9 |
| C-H | CC(C)(C)[C]1CC(=O)N(C(=O)O)C1 + hydrogen atom, [H] | 95.9 |
| C-H | [CH2]C(C)(C)C1CC(=O)N(C(=O)O)C1 + hydrogen atom, [H] | 101.5 |
| C-N | CC(C)(C)C1C[N]C(=O)C1 + O=[C]O | 107.3 |
| C-O | CC(C)(C)C1CC(=O)N([C]=O)C1 + hydroxyl radical, [OH] | 114.0 |
| O-H | CC(C)(C)C1CC(=O)N(C([O])=O)C1 + hydrogen atom, [H] | 115.3 |

**CS(=O)(=O)c1ccc2nc(CN)[nH]c2c1**

| bond | radicals formed | enthalpy of homolysis (kcal/mol) |
| --- | --- | --- |
| C-S | methyl radical, [CH3] + NCc1nc2ccc([S](=O)=O)cc2[nH]1 | 71.5 |
| C-N | [CH2]c1nc2ccc(S(C)(=O)=O)cc2[nH]1 + amino radical, [NH2] | 76.6 |
| C-H | CS(=O)(=O)c1ccc2nc([CH]N)[nH]c2c1 + hydrogen atom, [H] | 83.6 |
| C-S | C[S](=O)=O + NCc1nc2cc[c]cc2[nH]1 | 85.0 |
| N-H | CS(=O)(=O)c1ccc2nc(C[NH])[nH]c2c1 + hydrogen atom, [H] | 100.2 |
| N-H | CS(=O)(=O)c1ccc2c(c1)[N]C(CN)=N2 + hydrogen atom, [H] | 103.1 |
| C-H | [CH2]S(=O)(=O)c1ccc2nc(CN)[nH]c2c1 + hydrogen atom, [H] | 104.1 |
| C-C | CS(=O)(=O)c1ccc2n[c][nH]c2c1 + [CH2]N | 104.5 |
| C-H | CS(=O)(=O)c1[c]cc2nc(CN)[nH]c2c1 + hydrogen atom, [H] | 114.5 |
| C-H | CS(=O)(=O)c1c[c]c2nc(CN)[nH]c2c1 + hydrogen atom, [H] | 114.9 |
| C-H | CS(=O)(=O)c1[c]c2[nH]c(CN)nc2cc1 + hydrogen atom, [H] | 115.4 |

**CCCC(=O)N(C)CCc1ccccc1**

| bond | radicals formed | enthalpy of homolysis (kcal/mol) |
| --- | --- | --- |
| C-C | [CH2]N(C)C(=O)CCC + benzyl radical, [CH2]c1ccccc1 | 72.7 |
| C-C | [CH2]CC + CN([C]=O)CCc1ccccc1 | 86.1 |
| C-C | ethyl radical, [CH2]C + [CH2]C(=O)N(C)CCc1ccccc1 | 86.3 |
| C-H | CCCC(=O)N(C)C[CH]c1ccccc1 + hydrogen atom, [H] | 89.3 |
| C-C | methyl radical, [CH3] + [CH2]CC(=O)N(C)CCc1ccccc1 | 89.8 |
| C-N | CCCC(=O)[N]CCc1ccccc1 + methyl radical, [CH3] | 90.1 |
| C-N | CCC[C]=O + C[N]CCc1ccccc1 | 91.9 |
| C-N | CCCC(=O)[N]C + [CH2]Cc1ccccc1 | 92.0 |
| C-H | [CH2]N(CCc1ccccc1)C(=O)CCC + hydrogen atom, [H] | 92.9 |
| C-H | CCCC(=O)N(C)[CH]Cc1ccccc1 + hydrogen atom, [H] | 94.4 |
| C-H | CC[CH]C(=O)N(C)CCc1ccccc1 + hydrogen atom, [H] | 94.7 |
| C-H | C[CH]CC(=O)N(C)CCc1ccccc1 + hydrogen atom, [H] | 99.1 |
| C-H | [CH2]CCC(=O)N(C)CCc1ccccc1 + hydrogen atom, [H] | 101.6 |
| C-C | [CH2]CN(C)C(=O)CCC + phenyl radical, [c]1ccccc1 | 105.3 |
| C-H | CCCC(=O)N(C)CCc1c[c]ccc1 + hydrogen atom, [H] | 112.5 |
| C-H | CCCC(=O)N(C)CCc1[c]cccc1 + hydrogen atom, [H] | 112.8 |
| C-H | CCCC(=O)N(C)CCc1cc[c]cc1 + hydrogen atom, [H] | 112.8 |